# Conformers (computed, gas phase, atoms numbered as in the SMILES, hydrogens last, ±0.4 kJ/mol)

## Cc1ccc(/C=C\[C@@]2(OC(F)(F)F)CO[C@H](C(=O)O)C2)cc1

conformer  shape                                                                                                                               relative energy (kJ/mol)
1          C4-C5-C6-C7 113°; C6-C7-C8-O9 130°; C7-C8-O9-C10 -50°; C8-O9-C10-F11 75°; O15-C16-C17-O18 -174°; hydrogen bond O19-H···O15 1.94 Å   0.0
2          C4-C5-C6-C7 152°; C6-C7-C8-O9 74°; C7-C8-O9-C10 47°; C8-O9-C10-F11 -80°; O15-C16-C17-O18 -179°; hydrogen bond O19-H···O15 1.93 Å    3.0
3          C4-C5-C6-C7 150°; C6-C7-C8-O9 75°; C7-C8-O9-C10 47°; C8-O9-C10-F11 -81°; O15-C16-C17-O18 -179°; hydrogen bond O19-H···O15 1.93 Å    3.0
4          C4-C5-C6-C7 -45°; C6-C7-C8-O9 80°; C7-C8-O9-C10 72°; C8-O9-C10-F11 -38°; O15-C16-C17-O18 -171°                                      6.5
5          C4-C5-C6-C7 110°; C6-C7-C8-O9 130°; C7-C8-O9-C10 -57°; C8-O9-C10-F11 -44°; O15-C16-C17-O18 -177°; hydrogen bond O19-H···O15 1.93 Å  7.4

## CN(c1ncsn1)[C@@H]1CS[C@H](S)N1[Si](C)(C)CBr

conformer  shape                                                                                                   relative energy (kJ/mol)
1          C1-N2-C3-N4 176°; C1-N2-C8-C9 64°; S10-C11-S12-H27 -52°; C11-N13-Si14-C15 14°; N13-Si14-C17-Br18 -54°   0.0
2          C1-N2-C3-N4 -11°; C1-N2-C8-C9 66°; S10-C11-S12-H27 -50°; C11-N13-Si14-C15 14°; N13-Si14-C17-Br18 -54°   1.7
3          C1-N2-C3-N4 20°; C1-N2-C8-C9 77°; S10-C11-S12-H27 -51°; C11-N13-Si14-C15 -87°; N13-Si14-C17-Br18 59°    2.2
4          C1-N2-C3-N4 -175°; C1-N2-C8-C9 68°; S10-C11-S12-H27 -53°; C11-N13-Si14-C15 -87°; N13-Si14-C17-Br18 57°  2.3
5          C1-N2-C3-N4 20°; C1-N2-C8-C9 78°; S10-C11-S12-H27 -45°; C11-N13-Si14-C15 30°; N13-Si14-C17-Br18 -180°   2.3

## CC(=O)CCC(=O)CNC(C)=O

conformer  shape                                                                                                                     relative energy (kJ/mol)
1          C1-C2-C4-C5 -175°; C2-C4-C5-C6 64°; C4-C5-C6-O7 30°; C5-C6-C8-N9 -174°; C6-C8-N9-C10 170°                                 0.0
2          C1-C2-C4-C5 -179°; C2-C4-C5-C6 63°; C4-C5-C6-O7 42°; C5-C6-C8-N9 43°; C6-C8-N9-C10 -114°; hydrogen bond N9-H···O3 2.24 Å  2.3
3          C1-C2-C4-C5 175°; C2-C4-C5-C6 -63°; C4-C5-C6-O7 -35°; C5-C6-C8-N9 169°; C6-C8-N9-C10 -77°                                 2.8
4          C1-C2-C4-C5 180°; C2-C4-C5-C6 -179°; C4-C5-C6-O7 1°; C5-C6-C8-N9 -179°; C6-C8-N9-C10 -177°                                7.4
5          C1-C2-C4-C5 -175°; C2-C4-C5-C6 -172°; C4-C5-C6-O7 9°; C5-C6-C8-N9 -175°; C6-C8-N9-C10 -178°                               7.4